## Calculated deprotonation enthalpies (gas phase, 298.15 K, from a machine-learned potential, ±0.5 kcal/mol)

### NCc1cccc(C(N)=O)n1

ion formed,atom,deprotonation enthalpy (kcal/mol)
[NH-]C(=O)c1cccc(CN)n1,N,360.0
[NH-]Cc1cccc(C(N)=O)n1,N,382.9

### NCc1cccc(C=O)n1

ion formed,atom,deprotonation enthalpy (kcal/mol)
[NH-]Cc1cccc(C=O)n1,N,381.1

### NCc1cccc(CN)n1

ion formed,atom,deprotonation enthalpy (kcal/mol)
[NH-]Cc1cccc(CN)n1,N,387.7

### NCc1cccc(Cc2ccccc2)n1

ion formed,atom,deprotonation enthalpy (kcal/mol)
[NH-]Cc1cccc(Cc2ccccc2)n1,N,388.5

### NCc1cccc(Cl)n1

ion formed,atom,deprotonation enthalpy (kcal/mol)
[NH-]Cc1cccc(Cl)n1,N,385.0

### NCc1cccc(F)n1

ion formed,atom,deprotonation enthalpy (kcal/mol)
[NH-]Cc1cccc(F)n1,N,386.1

### NCc1cccc(O)n1

ion formed,atom,deprotonation enthalpy (kcal/mol)
NCc1cccc([O-])n1,O,344.8
[NH-]Cc1cccc(O)n1,N,389.1

### NCc1cccc(S)n1

ion formed,atom,deprotonation enthalpy (kcal/mol)
NCc1cccc([S-])n1,S,336.5
[NH-]Cc1cccc(S)n1,N,386.4

### NCc1cccc([N+](=O)[O-])n1

ion formed,atom,deprotonation enthalpy (kcal/mol)
[NH-]Cc1cccc([N+](=O)[O-])n1,N,377.4

### Nc1cccc(-c2ccccc2)n1

ion formed,atom,deprotonation enthalpy (kcal/mol)
[NH-]c1cccc(-c2ccccc2)n1,N,358.8

### Nc1cccc(Br)n1

ion formed,atom,deprotonation enthalpy (kcal/mol)
[NH-]c1cccc(Br)n1,N,352.8

### Nc1cccc(C(=O)O)n1

ion formed,atom,deprotonation enthalpy (kcal/mol)
Nc1cccc(C(=O)[O-])n1,O,346.3
[NH-]c1cccc(C(=O)O)n1,N,346.5